Calculated bond dissociation enthalpy by substituent (isolated molecules, 298.15 K, machine-learned potential, ±3 kJ/mol)

substituent    molecule                           product                                   bond dissociation enthalpy (kJ/mol)
cyclopropyl    c1ccc(CCCc2cccc(C3CC3)c2)cc1       [CH2]CCc1ccccc1 + [c]1cccc(C2CC2)c1       431.5
H              c1ccc(CCCc2ccccc2)cc1              [c]1ccccc1 + [CH2]CCc1ccccc1              432.8
methyl         Cc1cccc(CCCc2ccccc2)c1             Cc1c[c]ccc1 + [CH2]CCc1ccccc1             433.1
aminomethyl    NCc1cccc(CCCc2ccccc2)c1            NCc1c[c]ccc1 + [CH2]CCc1ccccc1            433.7
amino          Nc1cccc(CCCc2ccccc2)c1             Nc1c[c]ccc1 + [CH2]CCc1ccccc1             433.7
hydroxy        Oc1cccc(CCCc2ccccc2)c1             Oc1c[c]ccc1 + [CH2]CCc1ccccc1             434.3
methoxy        COc1cccc(CCCc2ccccc2)c1            COc1c[c]ccc1 + [CH2]CCc1ccccc1            434.4
ethyl          CCc1cccc(CCCc2ccccc2)c1            CCc1c[c]ccc1 + [CH2]CCc1ccccc1            434.6
dimethylamino  CN(C)c1cccc(CCCc2ccccc2)c1         CN(C)c1c[c]ccc1 + [CH2]CCc1ccccc1         434.6
fluoro         Fc1cccc(CCCc2ccccc2)c1             Fc1c[c]ccc1 + [CH2]CCc1ccccc1             435.2
mercapto       Sc1cccc(CCCc2ccccc2)c1             Sc1c[c]ccc1 + [CH2]CCc1ccccc1             435.7
isopropyl      CC(C)c1cccc(CCCc2ccccc2)c1         CC(C)c1c[c]ccc1 + [CH2]CCc1ccccc1         435.8
ethynyl        C#Cc1cccc(CCCc2ccccc2)c1           C#Cc1c[c]ccc1 + [CH2]CCc1ccccc1           435.9
chloro         Clc1cccc(CCCc2ccccc2)c1            Clc1c[c]ccc1 + [CH2]CCc1ccccc1            436.0
bromo          Brc1cccc(CCCc2ccccc2)c1            Brc1c[c]ccc1 + [CH2]CCc1ccccc1            436.4
vinyl          C=Cc1cccc(CCCc2ccccc2)c1           C=Cc1c[c]ccc1 + [CH2]CCc1ccccc1           436.5
methylthio     CSc1cccc(CCCc2ccccc2)c1            CSc1c[c]ccc1 + [CH2]CCc1ccccc1            436.6
formyl         O=Cc1cccc(CCCc2ccccc2)c1           O=Cc1c[c]ccc1 + [CH2]CCc1ccccc1           436.6
carboxy        O=C(O)c1cccc(CCCc2ccccc2)c1        O=C(O)c1c[c]ccc1 + [CH2]CCc1ccccc1        437.1
acetyl         CC(=O)c1cccc(CCCc2ccccc2)c1        CC(=O)c1c[c]ccc1 + [CH2]CCc1ccccc1        437.1
hydroxymethyl  OCc1cccc(CCCc2ccccc2)c1            OCc1c[c]ccc1 + [CH2]CCc1ccccc1            438.5
cyano          N#Cc1cccc(CCCc2ccccc2)c1           N#Cc1c[c]ccc1 + [CH2]CCc1ccccc1           439.0
carbamoyl      NC(=O)c1cccc(CCCc2ccccc2)c1        NC(=O)c1c[c]ccc1 + [CH2]CCc1ccccc1        440.5
nitro          O=[N+]([O-])c1cccc(CCCc2ccccc2)c1  O=[N+]([O-])c1c[c]ccc1 + [CH2]CCc1ccccc1  440.8